**Bond strengths (calculated, gas phase, 298.15 K, some bonds left out, machine-learned potential, ±0.5 kcal/mol)**

**C#CCCS(C)(=O)=O**

bond	radicals formed	bond dissociation enthalpy (kcal/mol)
C-C	[C]#C + [CH2]CS(C)(=O)=O	123.5
C-C	C#C[CH2] + [CH2]S(C)(=O)=O	81.1
C-S	C#CC[CH2] + C[S](=O)=O	72.3
C-S	C#CCC[S](=O)=O + methyl radical, [CH3]	72.1
C-H	[C]#CCCS(C)(=O)=O + hydrogen atom, [H]	133.7
C-H	C#C[CH]CS(C)(=O)=O + hydrogen atom, [H]	87.9
C-H	C#CC[CH]S(C)(=O)=O + hydrogen atom, [H]	101.7
C-H	C#CCCS([CH2])(=O)=O + hydrogen atom, [H]	104.6

**C=CCCS(C)(=O)=O**

bond	radicals formed	bond dissociation enthalpy (kcal/mol)
C-C	vinyl radical, [CH]=C + [CH2]CS(C)(=O)=O	99.4
C-C	allyl radical, [CH2]C=C + [CH2]S(C)(=O)=O	78.0
C-S	[CH2]CC=C + C[S](=O)=O	72.2
C-S	C=CCC[S](=O)=O + methyl radical, [CH3]	71.2
C-H	[CH]=CCCS(C)(=O)=O + hydrogen atom, [H]	110.7
C-H	C=[C]CCS(C)(=O)=O + hydrogen atom, [H]	108.3
C-H	C=C[CH]CS(C)(=O)=O + hydrogen atom, [H]	84.3
C-H	C=CC[CH]S(C)(=O)=O + hydrogen atom, [H]	100.3

**CC#CCS(C)(=O)=O**

bond	radicals formed	bond dissociation enthalpy (kcal/mol)
C-C	methyl radical, [CH3] + [C]#CCS(C)(=O)=O	127.3
C-C	[C]#CC + [CH2]S(C)(=O)=O	125.9
C-S	[CH2]C#CC + C[S](=O)=O	59.2
C-S	CC#CC[S](=O)=O + methyl radical, [CH3]	72.6
C-H	[CH2]C#CCS(C)(=O)=O + hydrogen atom, [H]	91.3
C-H	CC#C[CH]S(C)(=O)=O + hydrogen atom, [H]	90.5
C-H	[CH2]S(=O)(=O)CC#CC + hydrogen atom, [H]	104.7

**CC(=O)CCS(C)(=O)=O**

bond	radicals formed	bond dissociation enthalpy (kcal/mol)
C-C	methyl radical, [CH3] + CS(=O)(=O)CC[C]=O	86.5
C-C	acetyl radical, C[C]=O + [CH2]CS(C)(=O)=O	84.1
C-C	[CH2]C(C)=O + [CH2]S(C)(=O)=O	88.6
C-S	[CH2]CC(C)=O + C[S](=O)=O	73.3
C-S	CC(=O)CC[S](=O)=O + methyl radical, [CH3]	72.1
C-H	[CH2]C(=O)CCS(C)(=O)=O + hydrogen atom, [H]	96.9
C-H	CC(=O)[CH]CS(C)(=O)=O + hydrogen atom, [H]	92.1
C-H	CC(=O)C[CH]S(C)(=O)=O + hydrogen atom, [H]	100.7
C-H	[CH2]S(=O)(=O)CCC(C)=O + hydrogen atom, [H]	104.5

**CS(=O)(=O)CB(O)O**

bond	radicals formed	bond dissociation enthalpy (kcal/mol)
C-S	methyl radical, [CH3] + O=[S](=O)CB(O)O	73.2
C-S	C[S](=O)=O + [CH2]B(O)O	73.2
C-B	[CH2]S(C)(=O)=O + O[B]O	112.2
B-O	CS(=O)(=O)C[B]O + hydroxyl radical, [OH]	150.8
C-H	[CH2]S(=O)(=O)CB(O)O + hydrogen atom, [H]	104.9
C-H	CS(=O)(=O)[CH]B(O)O + hydrogen atom, [H]	99.1
O-H	CS(=O)(=O)CB([O])O + hydrogen atom, [H]	117.0

**CS(=O)(=O)CBr**

bond	radicals formed	bond dissociation enthalpy (kcal/mol)
C-S	methyl radical, [CH3] + O=[S](=O)CBr	73.9
C-S	C[S](=O)=O + [CH2]Br	67.0
C-Br	[CH2]S(C)(=O)=O + bromine atom, [Br]	68.9
C-H	[CH2]S(=O)(=O)CBr + hydrogen atom, [H]	104.9
C-H	CS(=O)(=O)[CH]Br + hydrogen atom, [H]	99.0

**CS(=O)(=O)CC(F)(F)F**

bond	radicals formed	bond dissociation enthalpy (kcal/mol)
C-S	methyl radical, [CH3] + O=[S](=O)CC(F)(F)F	73.3
C-S	C[S](=O)=O + [CH2]C(F)(F)F	67.6
C-C	[CH2]S(C)(=O)=O + F[C](F)F	96.8
C-F	CS(=O)(=O)C[C](F)F + fluorine atom, [F]	124.5
C-H	[CH2]S(=O)(=O)CC(F)(F)F + hydrogen atom, [H]	105.1
C-H	CS(=O)(=O)[CH]C(F)(F)F + hydrogen atom, [H]	104.7

**CS(=O)(=O)CC(F)F**

bond	radicals formed	bond dissociation enthalpy (kcal/mol)
C-S	methyl radical, [CH3] + O=[S](=O)CC(F)F	73.7
C-S	C[S](=O)=O + [CH2]C(F)F	71.3
C-C	[CH2]S(C)(=O)=O + F[CH]F	95.8
C-F	CS(=O)(=O)C[CH]F + fluorine atom, [F]	118.3
C-H	[CH2]S(=O)(=O)CC(F)F + hydrogen atom, [H]	104.8
C-H	CS(=O)(=O)[CH]C(F)F + hydrogen atom, [H]	104.5
C-H	CS(=O)(=O)C[C](F)F + hydrogen atom, [H]	102.6